Calculated proton affinities (gas phase, 298.15 K, ±0.5 kcal/mol)

FC1CCC(S)CC1:

ion formed: atom; proton affinity (kcal/mol)
FC1CCC([SH2+])CC1: S; 192.9

N#CC1CCC(F)CC1:

[NH+]#CC1CCC(F)CC1: N; 192.2

NC1CCC(S)CC1:

[NH3+]C1CCC(S)CC1: N; 222.0
NC1CCC([SH2+])CC1: S; 197.4

O=CC1CCC(S)CC1:

O=CC1CCC([SH2+])CC1: S; 193.4
[OH+]=CC1CCC(S)CC1: O; 190.6

OC1CCC(F)CC1:

[OH2+]C1CCC(F)CC1: O; 190.3

C#CC1CCC(CO)C1:

C#CC1CCC(C[OH2+])C1: O; 201.4

C#CC1CCC(OC)C1:

C#CC1CCC([OH+]C)C1: O; 205.9